Reaction enthalpies from bond strengths (computed, isolated molecules, 298.15 K, bond dissociation enthalpies in kcal/mol, from a machine-learned potential, ±0.5 kcal/mol)

C=CC1CCC(C(C)=O)C1 + hydrogen chloride (Cl) → vinyl chloride (C=CCl) + acetylcyclopentane (CC(=O)C1CCCC1); broken C-C in C=CC1CCC(C(C)=O)C1 98.1, Cl-H in hydrogen chloride (Cl) 103.0; formed C-Cl in vinyl chloride (C=CCl) 94.6, C-H in acetylcyclopentane (CC(=O)C1CCCC1) 97.0; ΔH 201.1 - 191.6 = 9.5 kcal/mol

C=Cc1cccc(C(F)F)c1Br + hydrogen chloride (Cl) → C=Cc1ccc(Cl)c(C(F)F)c1Br + hydrogen ([H][H]); broken C-H in C=Cc1cccc(C(F)F)c1Br 114.3, Cl-H in hydrogen chloride (Cl) 103.0; formed C-Cl in C=Cc1ccc(Cl)c(C(F)F)c1Br 93.4, H-H in hydrogen ([H][H]) 104.1; ΔH 217.3 - 197.5 = 19.8 kcal/mol